Calculated electron affinities of radicals (gas phase, 298.15 K, ±1.8 kJ/mol):

radical: anion | electron affinity (kJ/mol)
- [NH]C1CCNC1: [NH-]C1CCNC1 | 97
- NC1CC[N]C1: NC1CC[N-]C1 | 75